# Reaction energies, computed (gas phase, 298.15 K, ±2 kJ/mol)

reaction                                                                        ΔH (kJ/mol)  Gibbs energy of reaction (kJ/mol)
NCOC(=O)CBr + hydrogen chloride, Cl → NCOC(=O)CCl + hydrogen bromide, Br        11           11
NCOC(=O)CBr + methane, C → bromoethane, CCBr + NCOC=O                           19           12
NCOC(=O)CC(N)=O + water, O → ammonia, N + NCOC(=O)CC(=O)O                       14           15
NCOC(=O)CC(N)=O + chlorine, ClCl → NC(=O)CC(=O)OC(N)Cl + hydrogen chloride, Cl  -123         -119
NCOC(=O)CC=O + chlorine, ClCl → NCOC(=O)C(Cl)C=O + hydrogen chloride, Cl        -99          -96
NCOC(=O)CC=O + water, O → NCO + O=CCC(=O)O                                      17           12
NCOC(=O)CCO → NCOC(=O)CC=O + hydrogen, [H][H]                                   89           49
NCOC(=O)CCO + methane, C → 1-propanol, CCCO + NCOC=O                            50           39
NCOC(=O)CF + water, O → NCO + O=C(O)CF                                          18           14
NCOC(=O)CF + methane, C → CC(=O)OCN + fluoromethane, CF                         2            -5
NCOC(=O)CS + methane, C → CCS + NCOC=O                                          31           23
NCOC(=O)CS + methane, C → CC(=O)OCN + methanethiol, CS                          5            -6